Enthalpies of isomers (computed, gas phase, 298.15 K)

C13H18FNO (±3 kJ/mol):

isomer,relative enthalpy (kJ/mol)
CC(C)(C)CNC(=O)Cc1ccc(F)cc1,0.0
CCC[C@@H](Cc1ccccc1)C(=O)NCF,10.8
CC(C)[C@@H](CF)C(=O)NCc1ccccc1,23.7
CC(C)CN(C)C(=O)Cc1ccc(F)cc1,40.9
CO/C(Cc1ccc(F)cc1)=N/CC(C)C,114.1
C=C[C@@]1(CCO)CC[C@H](C)c2[nH]cc(F)c21,156.6

C8H16N2 (±0.8 kJ/mol):

isomer,relative enthalpy (kJ/mol)
C1CC[C@@H]2NCN[C@@H]2CC1,0.0
C1CC[C@@H]2NCN[C@H]2CC1,3.9

C6H10O3 (±0.8 kJ/mol):

isomer,relative enthalpy (kJ/mol)
C/C=C/C(=O)OCCO,0.0
C/C=C\C(=O)OCCO,8.5

C9H9ClS (±0.9 kJ/mol):

isomer,relative enthalpy (kJ/mol)
SC/C=C/c1cccc(Cl)c1,0.0
SC/C=C\c1cccc(Cl)c1,8.6